**Tautomers, computed (gas phase, 298.15 K, ±0.5 kcal/mol)**

{"tautomer_a": "O=C(O)c1cnc(CO)[nH]1", "tautomer_b": "O=C(O)c1c[nH]c(CO)n1", "delta_h_a_to_b_kcal_per_mol": 0.5, "delta_g_a_to_b_kcal_per_mol": 0.7, "b_at_equilibrium": 22}
{"tautomer_a": "O=C(O)C1C=NC(CO)=N1", "tautomer_b": "O=C(O)c1c[nH]c(CO)n1", "delta_h_a_to_b_kcal_per_mol": -21.2, "delta_g_a_to_b_kcal_per_mol": -21.2, "b_at_equilibrium": ">99"}
{"tautomer_a": "OCC1=NC(=C(O)O)C=N1", "tautomer_b": "O=C(O)c1c[nH]c(CO)n1", "delta_h_a_to_b_kcal_per_mol": -24.6, "delta_g_a_to_b_kcal_per_mol": -24.9, "b_at_equilibrium": ">99"}
{"tautomer_a": "OC=CC1CCC1", "tautomer_b": "O=CCC1CCC1", "delta_h_a_to_b_kcal_per_mol": -8.3, "delta_g_a_to_b_kcal_per_mol": -8.4, "b_at_equilibrium": ">99"}